Conformers of O=C1N[C@H](C2CC2)[C@H]1C1CC1 (calculated, isolated molecules, atoms numbered as in the SMILES, hydrogens last, from a machine-learned potential, ±0.4 kJ/mol):

conformer: shape | ΔE (kJ/mol)
1: N3-C4-C5-C6 93°; C4-C8-C9-C10 71° | 0.0
2: N3-C4-C5-C6 -34°; C4-C8-C9-C10 72° | 1.9
3: N3-C4-C5-C6 93°; C4-C8-C9-C10 -162° | 3.5
4: N3-C4-C5-C6 -141°; C4-C8-C9-C10 70° | 4.6
5: N3-C4-C5-C6 -34°; C4-C8-C9-C10 -163° | 5.2